**Effects of one substituent (computed, isolated molecules, 298.15 K, ±0.5 kcal/mol)**

Bond dissociation enthalpy:

substituent,molecule,product,bond dissociation enthalpy (kcal/mol)
phenyl,CS(=O)(=O)COC(=O)NCc1ccccc1,CS(=O)(=O)C[O] + O=[C]NCc1ccccc1,100.8
chloro,CS(=O)(=O)COC(=O)NCCl,CS(=O)(=O)C[O] + O=[C]NCCl,101.3
formyl,CS(=O)(=O)COC(=O)NCC=O,CS(=O)(=O)C[O] + O=[C]NCC=O,100.3
carbamoyl,CS(=O)(=O)COC(=O)NCC(N)=O,CS(=O)(=O)C[O] + NC(=O)CN[C]=O,102.0
cyano,CS(=O)(=O)COC(=O)NCC#N,CS(=O)(=O)C[O] + N#CCN[C]=O,100.6
isopropyl,CC(C)CNC(=O)OCS(C)(=O)=O,CC(C)CN[C]=O + CS(=O)(=O)C[O],100.1
acetoxy,CC(=O)OCNC(=O)OCS(C)(=O)=O,CC(=O)OCN[C]=O + CS(=O)(=O)C[O],100.6
bromo,CS(=O)(=O)COC(=O)NCBr,CS(=O)(=O)C[O] + O=[C]NCBr,101.5
methyl,CCNC(=O)OCS(C)(=O)=O,CCN[C]=O + CS(=O)(=O)C[O],100.3
acetyl,CC(=O)CNC(=O)OCS(C)(=O)=O,CC(=O)CN[C]=O + CS(=O)(=O)C[O],100.5
ethyl,CCCNC(=O)OCS(C)(=O)=O,CCCN[C]=O + CS(=O)(=O)C[O],100.3
hydroxymethyl,CS(=O)(=O)COC(=O)NCCO,CS(=O)(=O)C[O] + O=[C]NCCO,101.8

Proton affinity:

substituent,molecule,product,proton affinity (kcal/mol)
methoxy,COCC(=O)OCF,COCC(=O)[OH+]CF,178.9
azido,[N-]=[N+]=NCC(=O)OCF,[N-]=[N+]=NCC(=O)[OH+]CF,172.5
cyano,N#CCC(=O)OCF,N#CCC(=O)[OH+]CF,161.9
chloro,O=C(CCl)OCF,O=C(CCl)[OH+]CF,168.1
hydroxy,O=C(CO)OCF,O=C(CO)[OH+]CF,173.6
fluoro,O=C(CF)OCF,O=C(CF)[OH+]CF,166.9
trifluoromethyl,O=C(CC(F)(F)F)OCF,O=C(CC(F)(F)F)[OH+]CF,165.0
bromo,O=C(CBr)OCF,O=C(CBr)[OH+]CF,169.1
ethynyl,C#CCC(=O)OCF,C#CCC(=O)[OH+]CF,173.5